Deprotonation enthalpies of C#CC1CC(C=O)C(=O)O1, calculated (gas phase, 298.15 K, ±0.02 eV)

ion formed	atom	deprotonation enthalpy (eV)
C#CC1C[C-](C=O)C(=O)O1	C	14.387
[C-]#CC1CC(C=O)C(=O)O1	C	15.649